Bond lengths and angles of CS(=O)(=O)[C@H]1CC[C@H](CN)C[C@H]1N (calculated, gas phase, atoms numbered as in the SMILES, hydrogens last)

bond	length (Å)
C1-S2	1.769
S2=O3	1.439
S2=O4	1.435
S2-C5	1.788
C5-C6	1.528
C6-C7	1.527
C7-C8	1.526
C8-C9	1.521
C9-N10	1.463
C8-C11	1.526
C11-C12	1.529
C12-N13	1.458
C12-C5	1.534

angle	value (degrees)
C1-S2-O3	107.4
C1-S2-O4	107.4
C1-S2-C5	104.3
O3-S2-O4	119.4
O3-S2-C5	109.7
O4-S2-C5	107.6
S2-C5-C6	109.6
S2-C5-C12	114.5
C6-C5-C12	112.1
C5-C6-C7	109.0
C6-C7-C8	112.1
C7-C8-C9	110.7
C7-C8-C11	110.4
C9-C8-C11	111.5